Electron affinities of radicals (computed, isolated molecules, 298.15 K, from a machine-learned potential, ±3 kJ/mol):

radical: anion, electron affinity (kJ/mol)
C[N]c1ccc2c(c1)CC(OC(F)(F)F)CC2: C[N-]c1ccc2c(c1)CC(OC(F)(F)F)CC2, 175.3